Geometry (computed, isolated molecules, Å, at the energy minimum)

**CC(=O)NCC(=O)NCC#N, C6H9N3O2**

Rotational constants (GHz): 1.403, 0.821, 0.631

20
C6H9N3O2
C 2.210 1.948 -0.051
C 1.117 1.172 0.629
O 0.058 1.693 0.959
N 1.362 -0.141 0.855
C 0.372 -1.003 1.473
C -0.660 -1.478 0.459
O -0.678 -2.615 0.027
N -1.538 -0.510 0.077
C -2.391 -0.737 -1.063
C -1.728 -0.367 -2.326
N -1.184 -0.050 -3.296
H 3.132 1.382 -0.157
H 1.856 2.248 -1.035
H 2.400 2.850 0.525
H 2.190 -0.557 0.469
H -0.111 -0.443 2.273
H 0.866 -1.879 1.880
H -1.324 0.438 0.365
H -3.305 -0.157 -0.965
H -2.643 -1.794 -1.099

**CC(=O)NCC(=O)NCC1CC1, C8H14N2O2**

Rotational constants (GHz): 1.160, 0.795, 0.580

26
C8H14N2O2
C -2.966 -0.266 -0.867
C -1.948 -0.837 0.082
O -1.838 -0.431 1.234
N -1.144 -1.807 -0.413
C -0.070 -2.384 0.375
C 1.177 -1.503 0.355
O 2.158 -1.801 -0.306
N 1.063 -0.383 1.104
C 2.065 0.660 1.090
C 1.723 1.811 0.169
C 1.029 1.565 -1.135
C 0.301 2.260 -0.013
H -2.645 0.737 -1.144
H -3.917 -0.185 -0.348
H -3.089 -0.862 -1.769
H -1.212 -2.045 -1.385
H 0.200 -3.346 -0.046
H -0.432 -2.514 1.394
H 0.162 -0.214 1.530
H 2.999 0.197 0.776
H 2.191 1.030 2.108
H 2.470 2.594 0.170
H 1.330 2.150 -1.990
H 0.749 0.545 -1.357
H -0.476 1.708 0.496
H 0.116 3.319 -0.108

**CC(=O)NCC(=O)NCOC(C)=O, C7H12N2O4**

Rotational constants (GHz): 0.934, 0.643, 0.459

25
C7H12N2O4
C 0.639 -2.695 -1.306
C 0.301 -2.182 0.067
O 1.156 -2.006 0.924
N -1.007 -1.908 0.305
C -1.449 -1.371 1.577
C -1.315 0.146 1.645
O -2.277 0.874 1.791
N -0.035 0.594 1.520
C 0.242 1.977 1.360
O 0.042 2.435 0.007
C 0.920 1.950 -0.890
C 0.621 2.463 -2.266
O 1.813 1.193 -0.604
H -0.235 -2.830 -1.939
H 1.319 -1.984 -1.769
H 1.163 -3.642 -1.203
H -1.668 -1.987 -0.444
H -0.848 -1.829 2.362
H -2.496 -1.614 1.727
H 0.696 -0.082 1.342
H 1.271 2.173 1.645
H -0.460 2.562 1.941
H 1.402 2.146 -2.948
H 0.544 3.547 -2.251
H -0.340 2.070 -2.593

**CC(=O)NCC(F)(F)F, C4H6F3NO**

Rotational constants (GHz): 3.385, 0.904, 0.852

15
C4H6F3NO
C 0.338 -2.247 0.973
C 0.359 -0.741 0.983
O 0.281 -0.087 2.002
N 0.461 -0.158 -0.252
C 0.393 1.266 -0.413
C -0.922 1.696 -1.019
F -1.964 1.357 -0.265
F -0.948 3.020 -1.190
F -1.104 1.132 -2.224
H 0.837 -2.667 0.103
H 0.812 -2.605 1.881
H -0.700 -2.579 0.976
H 0.488 -0.741 -1.068
H 0.483 1.719 0.571
H 1.187 1.634 -1.059

**CC(=O)NCNC(=O)CC#N, C6H9N3O2**

Rotational constants (GHz): 1.705, 0.641, 0.545

20
C6H9N3O2
C 2.273 -1.500 1.715
C 1.891 -0.435 0.722
O 2.122 0.747 0.907
N 1.282 -0.869 -0.420
C 0.772 0.103 -1.351
N -0.426 0.772 -0.885
C -1.578 0.075 -0.827
O -1.686 -1.071 -1.226
C -2.800 0.781 -0.246
C -2.565 2.149 0.201
N -2.324 3.226 0.545
H 3.346 -1.444 1.883
H 2.011 -2.502 1.385
H 1.778 -1.285 2.659
H 0.894 -1.795 -0.452
H 1.530 0.861 -1.512
H 0.541 -0.407 -2.281
H -0.330 1.644 -0.390
H -3.573 0.772 -1.013
H -3.160 0.179 0.586